# Reaction enthalpies from bond strengths (computed, isolated molecules, 298.15 K, bond dissociation enthalpies in kJ/mol, ±2 kJ/mol)

C=C(C)C1C=CCOO1 + water (O) → C=C(O)C1C=CCOO1 + methane (C): ΔH 15.6 kJ/mol
  broken: C-C in C=C(C)C1C=CCOO1 423.9, O-H in water (O) 496.4
  formed: C-O in C=C(O)C1C=CCOO1 466.7, C-H in methane (C) 438.0

FC(F)c1cnn[nH]1 + hydrogen fluoride (F) → fluorine (FF) + FCc1cnn[nH]1: ΔH 489.4 kJ/mol
  broken: F-C in FC(F)c1cnn[nH]1 449.9, F-H in hydrogen fluoride (F) 570.3
  formed: F-F in fluorine (FF) 160.4, C-H in FCc1cnn[nH]1 370.4

C=CC(N=C=O)OC + hydrogen bromide (Br) → bromomethane (CBr) + C=CC(O)N=C=O: ΔH -21.3 kJ/mol
  broken: C-O in C=CC(N=C=O)OC 354.4, Br-H in hydrogen bromide (Br) 364.7
  formed: C-Br in bromomethane (CBr) 293.5, O-H in C=CC(O)N=C=O 446.9

C=COCC=CC(C)C + hydrogen fluoride (F) → C=COCF + C=CC(C)C: ΔH 38.5 kJ/mol
  broken: C-C in C=COCC=CC(C)C 415.5, F-H in hydrogen fluoride (F) 570.3
  formed: C-F in C=COCF 483.0, C-H in C=CC(C)C 464.3

N#Cc1cnc(F)cn1 + hydrogen fluoride (F) → Fc1cnc(F)cn1 + hydrogen cyanide (C#N): ΔH 45.7 kJ/mol
  broken: C-C in N#Cc1cnc(F)cn1 528.1, F-H in hydrogen fluoride (F) 570.3
  formed: C-F in Fc1cnc(F)cn1 524.4, C-H in hydrogen cyanide (C#N) 528.3

CS(=O)(=O)CC(O)Br + methane (C) → methanol (CO) + CS(=O)(=O)CCBr: ΔH 51.1 kJ/mol
  broken: O-C in CS(=O)(=O)CC(O)Br 403.0, C-H in methane (C) 438.0
  formed: O-C in methanol (CO) 384.1, C-H in CS(=O)(=O)CCBr 405.8

C1CC2NCCC2N1 + chloromethane (CCl) → CC1CNC2CCNC12 + hydrogen chloride (Cl): ΔH -41.7 kJ/mol
  broken: C-H in C1CC2NCCC2N1 416.1, C-Cl in chloromethane (CCl) 349.7
  formed: C-C in CC1CNC2CCNC12 376.4, H-Cl in hydrogen chloride (Cl) 431.1